Computed reaction thermochemistry (isolated molecules, 298.15 K, from a machine-learned potential, ±0.7 kcal/mol)

reaction	type	ΔH (kcal/mol)
C#Cc1ccc(C#N)cc1 ((4-cyanophenyl)acetylene) + O (water) ⇌ C#Cc1ccc(C(N)=O)cc1	addition of water to the C≡N bond	-17.8
C#Cc1ccc(C#N)cc1 ((4-cyanophenyl)acetylene) + C (methane) ⇌ C#C (acetylene) + Cc1ccc(C#N)cc1	exchange of groups with methane	6.9
C#Cc1ccc(C#N)cc1 ((4-cyanophenyl)acetylene) + O[N+](=O)[O-] (nitric acid) ⇌ C#Cc1ccc(C#N)c([N+](=O)[O-])c1 + O (water)	nitration of the aromatic ring with nitric acid	-22.6
C#Cc1ccc(C#N)cc1 ((4-cyanophenyl)acetylene) + ClCl (chlorine) ⇌ C#Cc1ccc(C#N)cc1Cl + Cl (hydrogen chloride)	chlorination of the aromatic ring	-27.1
C#Cc1ccc(C#N)cc1 ((4-cyanophenyl)acetylene) + O[N+](=O)[O-] (nitric acid) ⇌ C#Cc1ccc(C#N)cc1[N+](=O)[O-] + O (water)	nitration of the aromatic ring with nitric acid	-22.8
C#Cc1ccc(C#N)cc1 ((4-cyanophenyl)acetylene) + [H][H] (hydrogen) ⇌ C=Cc1ccc(C#N)cc1	hydrogenation of the C#C bond to C=C	-41.5
C#Cc1ccc(C#N)cc1 ((4-cyanophenyl)acetylene) + ClCl (chlorine) ⇌ C#Cc1ccc(C#N)c(Cl)c1 + Cl (hydrogen chloride)	chlorination of the aromatic ring	-26.8
C#Cc1ccc(C#N)cc1 ((4-cyanophenyl)acetylene) + C (methane) ⇌ C#Cc1ccc(C)cc1 ((4-methylphenyl)acetylene) + C#N (hydrogen cyanide)	exchange of groups with methane	8.2